Distorted molecules, computed forces (eV/Å, ±0.009) and positions (Å). Atoms in the order of the SMILES, hydrogens last

**O=C(/C=C\F)CCF**

Energy above the relaxed shape: 1.72 eV

atom Fx Fy Fz x y z
O1 -0.56 0.54 -0.50 -0.70 -1.19 1.44
C2 4.46 -1.19 -0.41 -0.61 -0.28 0.63
C3 -3.97 2.68 0.05 -1.54 0.76 0.48
C4 3.58 -3.09 -0.21 -1.53 1.85 -0.34
F5 -1.03 -0.57 1.24 -0.53 2.13 -1.26
C6 -4.26 -4.61 1.16 0.78 -0.17 -0.31
C7 -3.56 2.81 1.11 1.59 -1.50 -0.01
F8 4.91 0.13 -2.72 2.57 -1.44 -0.83
H9 2.03 0.00 -1.10 -2.52 0.72 1.12
H10 -2.45 2.21 0.06 -2.22 2.57 -0.39
H11 0.52 1.93 -0.53 1.41 0.56 0.11
H12 1.67 1.07 1.08 0.30 -0.26 -1.34
H13 -2.09 -2.07 -0.35 1.11 -2.37 -0.23
H14 0.75 0.16 1.12 1.84 -1.54 1.01

**CP(C)C(=O)/C=C/[C@H](O)P(C)C**

Energy above the relaxed shape: 1.20 eV

atom Fx Fy Fz x y z
C1 1.91 2.14 4.38 0.00 -3.51 -1.36
P2 0.74 -2.27 0.25 1.28 -2.22 -1.79
C3 -0.06 0.14 -0.08 2.76 -3.17 -1.15
C4 0.73 1.83 0.54 1.10 -1.14 -0.36
O5 -0.41 -0.70 -0.24 2.05 -0.77 0.33
C6 -1.97 -0.56 -1.24 -0.19 -0.43 -0.29
C7 0.73 0.69 3.08 -0.51 0.37 0.71
C8 2.28 -0.37 -3.57 -1.85 1.08 0.98
O9 1.13 -0.32 1.23 -2.74 0.63 -0.08
P10 -0.35 0.65 -1.40 -1.61 2.92 0.83
C11 2.36 1.18 0.68 -0.48 3.25 2.16
C12 -1.10 2.04 1.52 -0.46 3.07 -0.64
H13 -2.56 0.95 -0.46 -0.93 -3.10 -1.49
H14 0.04 0.54 -1.89 0.06 -3.81 -0.23
H15 0.53 -2.94 -2.20 0.09 -4.36 -1.89
H16 0.23 0.16 -0.09 3.62 -2.53 -1.18
H17 -0.10 0.09 -0.02 2.96 -4.03 -1.79
H18 -0.34 0.21 -0.43 2.67 -3.52 -0.10
H19 1.01 0.18 0.78 -0.98 -0.64 -1.07
H20 -1.62 -0.12 -1.69 0.30 0.50 1.55
H21 -1.07 -0.60 1.51 -2.10 0.89 1.97
H22 -0.79 0.68 0.13 -3.51 1.17 -0.09
H23 -0.36 -0.09 0.99 -0.98 2.97 3.06
H24 -0.84 0.26 -0.24 0.50 2.71 2.15
H25 -0.76 -1.45 -0.35 -0.18 4.35 2.27
H26 1.67 -1.12 0.28 0.45 2.61 -0.43
H27 -0.44 -0.37 -1.36 -0.95 2.61 -1.45
H28 -0.57 -0.85 -0.10 -0.22 4.15 -0.80